# Calculated enthalpies of isomers (isolated molecules, 298.15 K)

## C10H11NOS (±2 kJ/mol)

| isomer | ΔH relative to the lowest isomer listed (kJ/mol) |
| --- | --- |
| Cc1ccc(CC(=S)C(N)=O)cc1 | 0.0 |
| CC(=O)NCC(=S)c1ccccc1 | 15.4 |
| Cc1ccc([C@@](O)(C#N)CS)cc1 | 43.6 |
| N#C[C@@](O)(CS)Cc1ccccc1 | 44.3 |
| CS[C@@H](O)Cc1ccc(C#N)cc1 | 44.5 |
| CSC[C@@H](O)c1ccc(C#N)cc1 | 46.5 |
| N[C@@H](Cc1cccs1)c1ccco1 | 101.8 |
| C=C(C)[C@@](O)(C#N)Cc1cccs1 | 123.6 |

## C9H13FN4 (±3 kJ/mol)

| isomer | ΔH relative to the lowest isomer listed (kJ/mol) |
| --- | --- |
| F[C@@H](Cc1nccnn1)N1CCCC1 | 0.0 |
| CC(C)N(C#Cc1cc[nH]n1)[C@@H](N)F | 81.2 |

## C12H17N5O3S (±4 kJ/mol)

| isomer | ΔH relative to the lowest isomer listed (kJ/mol) |
| --- | --- |
| CC(=O)N[C@@]1(C(N)=O)CSCO[C@H]1NCc1ccncn1 | 0.0 |
| CCc1nc(Nc2nc(S(C)(=O)=O)c[nH]2)ccc1CNO | 199.9 |
| Cc1nnncc1NS(=O)(=O)[C@@H]1CO[C@H](C#CN(C)C)C1 | 521.4 |
| C=CO[C@@]1(/C=C/n2cnnn2)CSC[C@H](C)C[C@@H]1[N+](=O)[O-] | 600.8 |

## C10H14O2 (±2 kJ/mol)

| isomer | ΔH relative to the lowest isomer listed (kJ/mol) |
| --- | --- |
| C=C(C)[C@@H]1CCC=C1OC(C)=O | 0.0 |
| COCCc1cccc(OC)c1 | 31.2 |
| O=C(CC1CC1)C(=O)CC1CC1 | 137.6 |
| C=C(CO/C=C\C1CC1)C(C)=O | 171.8 |
| C=CO[C@@H](/C=C\C#CC)COC | 289.5 |
| C=C[C@@H](C#CC)OC/C=C/OC | 313.6 |

## C7H4O4 (±2 kJ/mol)

| isomer | ΔH relative to the lowest isomer listed (kJ/mol) |
| --- | --- |
| O=C1C=CC(=O)C(C(=O)O)=C1 | 0.0 |
| O=CC(=O)C(=O)c1ccco1 | 138.9 |
| C#Cc1ccc(C(=O)OO)o1 | 405.5 |

## C10H12BNO4 (±3 kJ/mol)

| isomer | ΔH relative to the lowest isomer listed (kJ/mol) |
| --- | --- |
| Nc1ccc(CC(=O)C(=O)CB(O)O)cc1 | 0.0 |
| Nc1ccc(C(=O)/C=C\[C@@H](O)B(O)O)cc1 | 40.0 |
| COc1ccc(C[C@@](O)(C#N)B(O)O)cc1 | 86.7 |
| O=C(CB(O)O)O/N=C/Cc1ccccc1 | 119.6 |

## C4H7N3O2 (±1.7 kJ/mol)

| isomer | ΔH relative to the lowest isomer listed (kJ/mol) |
| --- | --- |
| OCCn1cnnc1O | 0.0 |
| COc1n[nH]c(OC)n1 | 16.4 |
| CNc1nnc(OC)o1 | 48.4 |
| OCCn1cc(O)nn1 | 51.2 |
| CNc1onnc1OC | 178.0 |
| COCCc1nnon1 | 221.7 |

## C12H11N5O3S2 (±4 kJ/mol)

| isomer | ΔH relative to the lowest isomer listed (kJ/mol) |
| --- | --- |
| CCOc1cc(Sc2cncc(OCc3ncon3)n2)sn1 | 0.0 |
| C[C@@H]1CSc2c1nnc1sc([C@H](NO)Oc3ncon3)cc21 | 139.2 |